## Computed heats of reaction (gas phase, 298.15 K, ±0.03 eV)

reaction                                                           type                                reaction enthalpy (eV)  ΔG (eV)
N#CC1CCCC1O[N+](=O)[O-] + ClCl ⇌ N#CC1(Cl)CCCC1O[N+](=O)[O-] + Cl  chlorination of a saturated carbon  -1.070                  -1.038
N#CC1CCCC1S + ClCl ⇌ N#CC1(Cl)CCCC1S + Cl                          chlorination of a saturated carbon  -1.155                  -1.105
N#CC1CCCC1[N+](=O)[O-] + ClCl ⇌ N#CC1CCCC1(Cl)[N+](=O)[O-] + Cl    chlorination of a saturated carbon  -1.056                  -1.019
NC(=O)C1CCCC1Br ⇌ NC(=O)C1C=CCC1 + Br                              loss of hydrogen bromide            0.725                   0.249
NC(=O)C1CCCC1C(F)(F)F + O ⇌ N + O=C(O)C1CCCC1C(F)(F)F              hydrolysis of the C(=O)-N bond      0.070                   0.076
NC(=O)C1CCCC1C=O + O ⇌ N + O=CC1CCCC1C(=O)O                        hydrolysis of the C(=O)-N bond      0.138                   0.129